**Reaction enthalpies from bond strengths (computed, isolated molecules, 298.15 K, bond dissociation enthalpies in kcal/mol, ±0.5 kcal/mol)**

CC(=O)C(N)C(=O)OCC(N)=O + F (hydrogen fluoride) → NF + CC(=O)CC(=O)OCC(N)=O; broken N-C in CC(=O)C(N)C(=O)OCC(N)=O 81.6, F-H in F (hydrogen fluoride) 136.3; formed N-F in NF 69.7, C-H in CC(=O)CC(=O)OCC(N)=O 95.5; ΔH 217.9 - 165.2 = 52.7 kcal/mol

CC(=O)OCNC(=O)OCO + N (ammonia) → CN (methylamine) + O=COCNC(=O)OCO; broken C-C in CC(=O)OCNC(=O)OCO 95.4, N-H in N (ammonia) 107.2; formed C-N in CN (methylamine) 84.2, C-H in O=COCNC(=O)OCO 97.5; ΔH 202.6 - 181.7 = 20.9 kcal/mol

CCCC(=O)C=CCF + CCl (chloromethane) → C (methane) + CCC(Cl)C(=O)C=CCF; broken H-C in CCCC(=O)C=CCF 91.2, C-Cl in CCl (chloromethane) 83.6; formed H-C in C (methane) 104.7, C-Cl in CCC(Cl)C(=O)C=CCF 74.2; ΔH 174.8 - 178.9 = -4.1 kcal/mol

O=Cc1cscc1Cc1ccccc1 + CCl (chloromethane) → CCc1cscc1C=O + Clc1ccccc1 (chlorobenzene); broken C-C in O=Cc1cscc1Cc1ccccc1 92.1, C-Cl in CCl (chloromethane) 83.6; formed C-C in CCc1cscc1C=O 78.4, C-Cl in Clc1ccccc1 (chlorobenzene) 96.9; ΔH 175.7 - 175.3 = 0.4 kcal/mol

NC(C=O)C(=O)O + Cl (hydrogen chloride) → O=CC(NCl)C(=O)O + [H][H] (hydrogen); broken N-H in NC(C=O)C(=O)O 103.4, Cl-H in Cl (hydrogen chloride) 103.0; formed N-Cl in O=CC(NCl)C(=O)O 58.1, H-H in [H][H] (hydrogen) 104.1; ΔH 206.4 - 162.2 = 44.2 kcal/mol